Computed positions (pm), a relaxed molecule. Atoms in no particular order

{"atoms": ["F", "C", "H", "H", "C", "F", "C", "H", "C", "H", "O", "N", "H", "H", "C", "C", "C", "C", "H", "H", "H"],
 "positions": [[211.9, -344.1, -55.9], [-120.9, 51.4, -72.6], [54.0, -149.1, 20.9], [157.3, 102.0, 113.1], [-102.0, 146.6, 144.7], [108.8, -231.5, -212.4], [155.6, -122.8, -9.9], [138.3, 200.0, -32.8], [-40.0, 100.1, 29.3], [296.6, -195.6, -159.0], [161.7, 4.6, -69.2], [-319.5, 97.0, 55.4], [222.1, -129.1, 76.8], [-43.8, 184.7, 227.6], [201.1, -221.7, -113.6], [-240.6, 143.5, 152.6], [110.0, 105.9, 14.3], [-258.7, 51.9, -54.6], [-77.3, 12.9, -163.8], [-290.9, 179.3, 241.6], [-323.7, 14.1, -132.5]]}

Bonds of each atom but hydrogen, with their lengths:
F1: C15 135.7
C2: C9 138.9, C18 139.0, H19 108.2
C5: C9 139.0, H14 108.2, C16 138.9
F6: C15 135.6
C7: H3 109.4, O11 140.7, H13 109.4, C15 150.4
C9: C2 138.9, C5 139.0, C17 150.9
O11: C7 140.7, C17 141.1
N12: C16 133.5, C18 133.5
C15: F1 135.7, F6 135.6, C7 150.4, H10 108.9
C16: C5 138.9, N12 133.5, H20 108.3
C17: H4 109.6, H8 109.0, C9 150.9, O11 141.1
C18: C2 139.0, N12 133.5, H21 108.3

Aromatic bonds: C2:C9, C2:C18, C5:C9, C5:C16, N12:C16, N12:C18

SMILES: FC(F)COCc1ccncc1

Atoms in the order of the SMILES: F6, C15, F1, C7, O11, C17, C9, C5, C16, N12, C18, C2